Enthalpies of homolysis, calculated (gas phase, 298.15 K, some bonds left out, machine-learned potential, ±0.4 kcal/mol)

**Brc1ccsc1**

bond: radicals formed; enthalpy of homolysis (kcal/mol)
- C-Br: [Br] + [c]1ccsc1; 83.4
- C-H: Brc1[c]csc1 + [H]; 117.0
- C-H: Brc1c[c]sc1 + [H]; 117.8
- C-H: Brc1[c]scc1 + [H]; 119.5

**CC1OCCCS1**

- C-C: [CH3] + [CH]1OCCCS1; 85.3
- C-H: C[C]1OCCCS1 + [H]; 91.9
- C-H: CC1OCC[CH]S1 + [H]; 93.4
- C-H: CC1OC[CH]CS1 + [H]; 99.7
- C-H: [CH2]C1OCCCS1 + [H]; 102.4